Electron affinities of radicals (calculated, isolated molecules, 298.15 K, machine-learned potential, ±2 kJ/mol)

radical           anion              electron affinity (kJ/mol)
[C]#CN1CCCCC1=O   [C-]#CN1CCCCC1=O   260.2
C#CN1CCC[CH]C1=O  C#CN1CCC[CH-]C1=O  168.6
[O]CC(Br)CCl      [O-]CC(Br)CCl      259.3